A molecule relaxed and distorted, calculated positions (Å). Atoms in the order of the SMILES, hydrogens last

## N#CCCO/C=C\[C@@H]1CO1

Relaxed:
19
positions
N 3.950 2.554 -1.820
C 3.081 2.064 -1.238
C 1.984 1.397 -0.541
C 1.711 0.025 -1.156
O 0.658 -0.623 -0.471
C -0.587 -0.166 -0.793
C -1.630 -0.315 0.023
C -1.544 -0.912 1.363
C -2.691 -1.607 1.954
O -2.359 -0.285 2.371
H 1.091 2.021 -0.605
H 2.237 1.283 0.512
H 1.470 0.126 -2.217
H 2.582 -0.615 -1.059
H -0.679 0.285 -1.776
H -2.597 0.024 -0.318
H -0.555 -1.184 1.704
H -2.520 -2.380 2.691
H -3.606 -1.688 1.379

13.1 kcal/mol higher:
19
positions
N 3.950 2.554 -1.820
C 3.081 2.064 -1.238
C 2.014 1.382 -0.415
C 1.711 0.025 -1.156
O 0.658 -0.623 -0.471
C -0.587 -0.166 -0.793
C -1.630 -0.315 0.023
C -1.544 -0.912 1.363
C -2.691 -1.607 1.954
O -2.359 -0.285 2.371
H 1.091 2.021 -0.605
H 2.237 1.283 0.512
H 1.470 0.126 -2.217
H 2.582 -0.615 -1.059
H -0.679 0.285 -1.776
H -2.597 0.024 -0.318
H -0.555 -1.184 1.704
H -2.520 -2.380 2.691
H -3.606 -1.688 1.379